Bond dissociation enthalpy by substituent, calculated (gas phase, 298.15 K, ±0.6 kcal/mol)

substituent     molecule                       product                                bond dissociation enthalpy (kcal/mol)
cyclopropyl     O=C(NC(Cl)C1CC1)c1ccccc1       O=C(NC(Cl)C1CC1)c1[c]cccc1 + [H]       110.5
dimethylamino   CN(C)C(Cl)NC(=O)c1ccccc1       CN(C)C(Cl)NC(=O)c1[c]cccc1 + [H]       110.8
benzyl          O=C(NC(Cl)Cc1ccccc1)c1ccccc1   O=C(NC(Cl)Cc1ccccc1)c1[c]cccc1 + [H]   111.0
methylsulfonyl  CS(=O)(=O)C(Cl)NC(=O)c1ccccc1  CS(=O)(=O)C(Cl)NC(=O)c1[c]cccc1 + [H]  111.4
hydroxymethyl   O=C(NC(Cl)CO)c1ccccc1          O=C(NC(Cl)CO)c1[c]cccc1 + [H]          115.0